Enthalpies of isomers (calculated, isolated molecules, 298.15 K)

**C8H10O2S (±0.009 eV)**

{"isomer": "C#CCCC(=O)/C=C(/O)SC", "enthalpy_above_the_lowest_of_these_ev": 0.561}
{"isomer": "C#CCCC(=O)/C=C(\\O)SC", "enthalpy_above_the_lowest_of_these_ev": 0.000}

**C17H22F3NO (±0.014 eV)**

{"isomer": "CC(C)[C@@]12CCC[C@@H]1[C@H]2N(C)c1cccc(OC(F)(F)F)c1", "enthalpy_above_the_lowest_of_these_ev": 0.029}
{"isomer": "CC(C)[C@@]12CCC[C@@H]1[C@@H]2N(C)c1cccc(OC(F)(F)F)c1", "enthalpy_above_the_lowest_of_these_ev": 0.000}

**C10H14N2O2Si (±0.03 eV)**

{"isomer": "CN(/C=C/[SiH3])Cc1ccc([N+](=O)[O-])cc1", "enthalpy_above_the_lowest_of_these_ev": 4.899}
{"isomer": "COC(=O)C[Si](C)(C)c1cc(C#N)c[nH]1", "enthalpy_above_the_lowest_of_these_ev": 0.000}

**C14H16N4O2S (±0.013 eV)**

{"isomer": "O=C(N[C@@H]1OCS[C@@H]1NCc1ncc[nH]1)c1ccccc1", "enthalpy_above_the_lowest_of_these_ev": 0.173}
{"isomer": "O=C(N[C@@H]1OCS[C@H]1NCc1ncc[nH]1)c1ccccc1", "enthalpy_above_the_lowest_of_these_ev": 0.000}

**C13H21BrO4 (±0.012 eV)**

{"isomer": "CCOC[C@@H](CC(=O)OC)[C@@H]1CC[C@@H](Br)[C@@H]1C=O", "enthalpy_above_the_lowest_of_these_ev": 0.088}
{"isomer": "CCOC[C@@H](CC(=O)OC)[C@H]1CC[C@@H](Br)[C@H]1C=O", "enthalpy_above_the_lowest_of_these_ev": 0.042}
{"isomer": "CCOC[C@@H](CC(=O)OC)[C@H]1CC[C@@H](Br)[C@@H]1C=O", "enthalpy_above_the_lowest_of_these_ev": 0.006}
{"isomer": "CCOC[C@@H](CC(=O)OC)[C@@H]1CC[C@H](Br)[C@H]1C=O", "enthalpy_above_the_lowest_of_these_ev": 0.000}

**C15H19ClS (±0.012 eV)**

{"isomer": "S[C@@]1(/C=C\\c2ccccc2)CCC[C@@H](Cl)CC1", "enthalpy_above_the_lowest_of_these_ev": 0.233}
{"isomer": "S[C@@]1(/C=C\\c2ccccc2)CCC[C@H](Cl)CC1", "enthalpy_above_the_lowest_of_these_ev": 0.233}
{"isomer": "S[C@@]1(/C=C/c2ccccc2)CCC[C@@H](Cl)CC1", "enthalpy_above_the_lowest_of_these_ev": 0.017}
{"isomer": "S[C@@]1(/C=C/c2ccccc2)CCC[C@H](Cl)CC1", "enthalpy_above_the_lowest_of_these_ev": 0.000}